Calculated enthalpies of isomers of C14H12O2 (gas phase, 298.15 K, ±0.3 kcal/mol)

{"isomer": "C(=C/Oc1ccccc1)/Oc1ccccc1", "delta_h_relative_to_the_lowest_isomer_listed_kcal_per_mol": 0.0}
{"isomer": "C(=C\\Oc1ccccc1)/Oc1ccccc1", "delta_h_relative_to_the_lowest_isomer_listed_kcal_per_mol": 0.1}